## Electron affinities of radicals, computed (gas phase, 298.15 K, ±0.5 kcal/mol)

radical,anion,electron affinity (kcal/mol)
COC(=O)[C](O)N(C)C,COC(=O)[C-](O)N(C)C,20.4
COC(=O)C([O])N(C)C,COC(=O)C([O-])N(C)C,62.1
C=NC(=O)[CH]B(O)O,C=NC(=O)[CH-]B(O)O,62.3
C=NC(=O)CB([O])O,C=NC(=O)CB([O-])O,82.8